Relaxed molecules: calculated positions (Å); atoms in no particular order

atom x y z
C1 -1.071 0.409 0.627
C2 1.241 -1.413 -1.858
H3 -0.209 1.376 -2.617
H4 1.530 -3.241 -2.862
C5 -1.198 0.835 -0.825
C6 0.062 0.971 -1.644
H7 -2.958 0.379 0.517
H8 1.683 -3.330 -1.107
O9 -2.308 1.057 -1.257
S10 -0.432 1.862 1.597
H11 -0.332 -0.387 0.740
C12 1.889 -2.715 -1.980
O13 -2.302 0.055 1.155
O14 0.942 2.153 1.119
C15 0.723 -0.328 -1.774
C16 -0.267 0.936 3.123
H17 -1.236 0.519 3.389
H18 0.727 1.667 -1.124
H19 2.968 -2.598 -2.067
H20 0.478 0.157 2.969
H21 0.071 1.638 3.880

Bonds of each atom but hydrogen, with their lengths:
C1: C5 1.519, S10 1.860, H11 1.092, O13 1.385
C2: C12 1.459, C15 1.205
C5: C1 1.519, C6 1.509, O9 1.212
C6: H3 1.088, C5 1.509, C15 1.463, H18 1.094
O9: C5 1.212
S10: C1 1.860, O14 1.484, C16 1.793
C12: C2 1.459, H4 1.088, H8 1.088, H19 1.089
O13: C1 1.385, H7 0.971
O14: S10 1.484
C15: C2 1.205, C6 1.463
C16: S10 1.793, H17 1.088, H20 1.089, H21 1.086

Double bonds: C5=O9, S10=O14
Triple bond: C2#C15

SMILES: CC#CCC(=O)[C@H](O)[S@@](C)=O

Atoms in the order of the SMILES: C12, C2, C15, C6, C5, O9, C1, O13, S10, C16, O14

atom x y z
O1 1.744 -1.518 -1.950
H2 -0.570 -1.158 1.261
H3 -2.052 1.179 1.551
H4 -1.541 1.999 -0.671
H5 1.568 -3.450 -1.079
C6 -0.061 -0.343 -0.722
H7 0.080 -2.841 -1.969
H8 0.619 1.477 -1.740
C9 1.065 -1.331 -0.707
C10 0.431 1.114 -0.732
C11 -1.087 0.941 1.118
C12 -0.971 -0.461 0.528
H13 1.725 -1.264 0.153
H14 1.362 1.190 -0.170
H15 -1.966 -0.808 0.253
H16 -0.389 2.868 0.344
C17 0.981 -2.605 -1.416
O18 0.898 0.466 2.286
N19 -0.117 1.149 2.252
O20 -0.390 2.035 3.046
C21 -0.676 1.882 -0.016
H22 -0.653 -0.525 -1.620

Bonds of each atom but hydrogen, with their lengths:
O1: C9 1.429, C17 1.431
C6: C9 1.498, C10 1.538, C12 1.551, H22 1.091
C9: O1 1.429, C6 1.498, H13 1.086, C17 1.460
C10: C6 1.538, H8 1.088, H14 1.090, C21 1.526
C11: H3 1.084, C12 1.526, N19 1.507, C21 1.530
C12: H2 1.088, C6 1.551, C11 1.526, H15 1.089
C17: O1 1.431, H5 1.083, H7 1.083, C9 1.460
O18: N19 1.224
N19: C11 1.507, O18 1.224, O20 1.221
O20: N19 1.221
C21: H4 1.091, C10 1.526, C11 1.530, H16 1.088

Double bond: O18=N19

SMILES: O=[N+]([O-])[C@H]1CC[C@@H]([C@H]2CO2)C1

Atoms in the order of the SMILES: O18, N19, O20, C11, C21, C10, C6, C9, C17, O1, C12

atom x y z
O1 -2.330 0.955 -2.097
H2 -1.735 -2.498 -1.875
H3 2.053 -0.485 -3.674
C4 -2.153 -1.637 -2.388
H5 -0.285 0.978 2.487
F6 0.296 3.371 2.905
H7 -1.651 -1.452 -3.332
O8 0.237 -1.308 -0.410
H9 -0.844 -1.043 1.347
C10 -0.184 -0.140 -1.044
C11 1.183 2.625 3.564
C12 1.541 -0.697 -2.747
F13 0.570 2.155 4.648
H14 2.210 -0.477 1.426
H15 -3.223 -1.753 -2.535
H16 -0.102 0.741 -0.395
H17 0.235 0.953 -2.890
C18 0.171 -1.275 1.026
O19 1.682 1.634 2.795
F20 2.187 3.389 3.939
C21 1.155 -0.312 1.596
S22 -1.971 -0.219 -1.355
C23 0.557 0.091 -2.323
H24 1.852 -1.556 -2.173
C25 0.752 0.747 2.286
H26 0.407 -2.295 1.323
O27 -2.612 -0.494 -0.098

Bonds of each atom but hydrogen, with their lengths:
O1: S22 1.434
C4: H2 1.086, H7 1.085, H15 1.086, S22 1.764
F6: C11 1.333
O8: C10 1.394, C18 1.438
C10: O8 1.394, H16 1.097, S22 1.816, C23 1.496
C11: F6 1.333, F13 1.331, O19 1.350, F20 1.316
C12: H3 1.080, C23 1.330, H24 1.079
F13: C11 1.331
C18: O8 1.438, H9 1.090, C21 1.490, H26 1.088
O19: C11 1.350, C25 1.382
F20: C11 1.316
C21: H14 1.081, C18 1.490, C25 1.327
S22: O1 1.434, C4 1.764, C10 1.816, O27 1.438
C23: C10 1.496, C12 1.330, H17 1.081
C25: H5 1.081, O19 1.382, C21 1.327
O27: S22 1.438

Double bonds: O1=S22, C12=C23, C21=C25, S22=O27

SMILES: C=C[C@H](OC/C=C/OC(F)(F)F)S(C)(=O)=O

Atoms in the order of the SMILES: C12, C23, C10, O8, C18, C21, C25, O19, C11, F13, F6, F20, S22, C4, O27, O1